Vibrations of COC(=O)[C@H](OC(=O)c1nnc(Br)s1)[C@H](N)[C@H](C=O)C(F)F, C10H10BrF2N3O5S, computed (gas phase, harmonic):

Frequencies (harmonic, cm-1): 14, 16, 26, 34, 51, 56, 73, 80, 93, 116, 123, 138, 154, 176, 186, 210, 218, 238, 253, 270, 282, 292, 325, 342, 366, 378, 394, 427, 480, 508, 523, 556, 586, 614, 642, 671, 694, 726, 761, 779, 794, 827, 853, 878, 932, 943, 1013, 1024, 1037, 1056, 1058, 1095, 1102, 1134, 1146, 1154, 1185, 1200, 1217, 1224, 1259, 1284, 1308, 1350, 1355, 1370, 1396, 1402, 1406, 1412, 1427, 1452, 1482, 1490, 1498, 1506, 1664, 1784, 1787, 1796, 2969, 3040, 3048, 3071, 3082, 3145, 3156, 3190, 3531, 3621
Zero-point energy: 135.8 kcal/mol
Entropy at 298.15 K (vibrations below 60 cm^-1 counted as 60): 670.9 J/(mol K)
Rotational constants (GHz): 0.333, 0.102, 0.086